Geometry (computed, isolated molecules, Å, at the energy minimum)

24
C8H13NO2
H -1.7640 1.1189 1.0400
H 0.8754 2.0598 0.3386
C 2.2387 0.3775 -0.0065
C -1.2834 0.2366 1.4524
H 2.7273 0.9952 -0.7599
H -1.2777 -1.9827 -1.1069
C 0.1668 0.1340 1.0253
H 0.6096 -0.6834 1.6082
H -0.2539 -2.4356 0.2616
C 1.2479 1.1819 0.8671
O -1.6023 0.9706 -1.3478
H 1.1933 0.2406 -2.5656
H -2.1239 -1.7997 1.5671
H -2.8020 -0.8095 0.2820
H 3.0007 -0.1091 0.6002
C -1.8850 -1.0544 0.8100
H -1.3962 0.2460 2.5348
C -0.8254 -1.6227 -0.1853
C 0.1178 -0.4415 -0.3803
N 0.3512 0.7780 -2.4708
H -0.0367 1.2655 -3.2573
H 1.7107 1.5023 1.7978
O 1.4885 -0.6776 -0.6730
C -0.4774 0.5092 -1.4316

Structure: NC(=O)[C@]12CCC[C@@H]1CCO2

46
C16H24N4O2
C 1.7352 2.9150 4.5972
H 3.3131 2.0480 1.4336
H 1.6999 0.2541 0.3336
C 0.9196 0.9212 0.6851
C 1.5623 0.8341 3.0931
H -0.8456 -0.8171 -3.4966
H 1.9300 4.4769 2.6455
H 0.3619 2.3566 2.1319
N -3.5808 -3.1914 -2.0793
O 2.9435 3.2374 3.9326
H -1.0332 1.6450 0.4271
C 2.4275 2.6722 1.5831
H -2.6755 2.2890 -3.9622
O -4.7338 -1.4909 -2.7403
C -3.4230 -1.1260 -2.8258
C 1.3460 1.4473 4.4778
H 0.9526 -0.0676 3.0209
C 0.2823 -0.6493 -1.6683
H -1.7928 -4.9655 -3.2712
H 2.2386 3.1877 0.6376
C -2.8875 1.3046 -3.6238
H 1.8730 3.1742 5.6472
N -1.3468 -2.4188 -2.2727
H -1.5309 -4.0364 -0.9829
N -4.7645 -2.7851 -2.2665
H -1.3323 0.6441 -1.6154
C -0.8739 -3.7058 -1.7844
C -0.2682 0.9660 0.0674
C -2.6750 -2.2024 -2.4071
H 2.6025 0.5140 2.9990
C -0.3700 -1.4733 -2.7683
H 1.1051 -0.0630 -2.1028
H 3.6564 4.2525 2.3515
H 1.9065 0.8625 5.2084
H -0.3904 -5.6902 -2.4793
H 0.9333 3.5501 4.2064
C -3.1352 0.1779 -3.2615
C -0.7995 -4.7618 -2.8762
H 0.7286 -1.3200 -0.9302
H 0.1105 -3.5360 -1.3478
H 0.2918 1.3680 4.7566
C 2.7374 3.7343 2.6236
C 1.2429 1.7475 1.8967
N -0.6886 0.1762 -0.9958
H 0.4081 -2.0242 -3.3021
H -0.1609 -4.4316 -3.6954

Structure: C#Cc1onnc1N(CC)CCN/C=C/[C@H]1CCCOCC1

28
C7H14N4O3
C 0.2017 -3.4151 1.4793
N 1.1105 -2.4005 1.4852
C -0.5300 3.0692 -2.0198
H 0.2631 -3.4724 3.6482
H 2.3460 -1.1521 0.4109
H -1.3526 -3.4148 2.9217
H -2.4707 2.0710 -0.5340
H -1.4802 1.9744 0.9395
H 1.2045 4.3494 -1.7439
H 0.2258 3.1245 -0.1192
O -0.1438 -3.9524 0.4391
O 0.6256 0.5973 0.9786
H 0.0357 4.8778 -2.9664
N -0.5789 2.8851 -0.6713
H 1.8719 -2.6535 -0.4150
C 1.5321 -1.8422 0.2199
N 0.4878 -1.1403 -0.4882
H 1.1785 -1.8136 2.2983
H -1.2996 0.2849 -1.4500
H -0.2053 -1.7367 -0.9119
C -1.4771 1.8839 -0.1407
C 0.0402 0.0344 0.0631
H 1.0922 3.5152 -3.3103
H -0.4225 -4.9066 2.8489
N -1.1151 0.5302 -0.4901
O -1.3197 2.5130 -2.7664
C 0.5281 4.0134 -2.5260
C -0.3481 -3.8236 2.8203

Structure: CC(=O)NCNC(=O)NCNC(C)=O

31
C11H20
C -1.7473 -0.5564 -2.1784
H -0.0793 1.1809 2.5035
C 1.5685 -0.2220 2.3512
H 2.1171 0.3472 -1.0453
H 0.2348 1.6927 0.3114
H -1.8135 -0.7820 2.0510
H -0.6951 0.5767 -3.6929
H -0.1762 -0.1939 3.5762
H -0.4264 -1.6476 1.4500
C -0.5157 0.1768 -2.6938
H 1.3288 -1.0292 -0.3130
H 2.1363 0.1282 3.2162
C -1.4906 -1.0915 -0.7762
H 0.7233 1.8526 -2.1049
C -0.1447 1.3017 -1.7362
H -2.3794 -1.5930 -0.3853
H 3.2343 -0.0299 1.0277
H -2.0217 -1.3717 -2.8495
H -0.9774 2.0114 -1.6993
C -0.8337 -0.6406 1.5893
C 2.2125 0.3511 1.0925
H -2.5933 0.1374 -2.1563
H 2.2947 1.4376 1.1937
H 0.3173 -0.5278 -2.7788
H 1.6725 -1.3117 2.3370
C 1.4761 0.0499 -0.2115
H -1.8874 0.7076 0.2959
C 0.1404 0.8015 -0.3164
C -1.0574 -0.0043 0.2100
C 0.0879 0.1016 2.5590
H -0.7055 -1.8534 -0.8270

Structure: C1CC[C@H]2CCCC[C@H]2CC1

29
C8H18N2O
H 1.1853 -0.5505 -1.6082
H -0.4528 -1.5217 1.6979
C 1.5040 0.4463 -1.2863
H 1.9320 2.3364 -2.2385
H -3.5709 -1.8465 -0.3019
C -2.6412 -0.0860 1.4040
H 2.7863 -0.3156 0.2954
C 0.6594 0.6648 2.0443
O 1.2843 1.6889 2.2349
H 0.7368 2.0118 -0.0238
H 3.1876 1.3089 -0.2463
H -0.5163 1.0978 -0.8865
H -3.6620 0.0940 1.0738
C 0.4351 1.0199 -0.3588
H -0.0829 -1.6403 -0.0307
N 0.2158 0.2251 0.8392
H -2.5803 -2.7218 0.8792
H 0.3906 -0.0218 2.8618
H 0.6499 1.4190 -3.0323
H -2.0116 -2.5160 -0.7915
C -0.5308 -0.9994 0.7311
C -2.5489 -2.0312 0.0222
C 1.6087 1.3327 -2.5204
H -2.1757 0.8735 1.6190
H 2.3359 0.9341 -3.2267
H -2.6750 -0.6759 2.3335
H 3.6000 -0.0854 -1.2533
N -1.9112 -0.7693 0.3506
C 2.8480 0.3280 -0.5815

Structure: CC(C)CN(C=O)CN(C)C

23
C10H8N2O3
C 1.3593 0.0369 2.0816
O -3.7644 1.3559 -3.2717
O -3.0835 -0.6802 -3.6352
N -3.1782 0.3252 -2.9573
C 2.6826 0.4676 2.0480
H -2.9324 2.3609 -0.8007
C -0.6449 -1.0554 1.0018
H 3.1150 0.9432 2.9167
H -0.7043 -2.1154 0.7620
C -1.4774 -0.3384 0.0041
C 0.7917 -0.5818 0.9727
H 1.1194 -1.2350 -1.0458
C 1.5596 -0.7590 -0.1784
H 0.7672 0.1807 2.9759
H 3.4667 -0.4703 -1.1097
C 2.8789 -0.3270 -0.2142
N -1.8788 -0.7522 -1.1528
H -1.0672 -0.9040 1.9943
C 3.4439 0.2863 0.9005
C -2.5340 1.3659 -0.7946
O -1.8401 0.9447 0.2914
C -2.5503 0.3313 -1.6614
H 4.4713 0.6199 0.8729

Structure: O=[N+]([O-])c1coc(Cc2ccccc2)n1